**Computed enthalpies of homolysis (gas phase, 298.15 K, some bonds left out, ±0.5 kcal/mol)**

NC(N)C(=O)NCC1CC1

bond	radicals formed	enthalpy of homolysis (kcal/mol)
C-N	amino radical ([NH2]) + N[CH]C(=O)NCC1CC1	74.5
C-H	N[C](N)C(=O)NCC1CC1 + hydrogen atom ([H])	82.4
C-C	N[CH]N + O=[C]NCC1CC1	83.4
C-H	NC(N)C(=O)N[CH]C1CC1 + hydrogen atom ([H])	91.8
C-C	[CH2]NC(=O)C(N)N + [CH]1CC1	92.1
C-N	[NH]C(=O)C(N)N + [CH2]C1CC1	97.1
C-N	NC(N)[C]=O + [NH]CC1CC1	100.1
N-H	[NH]C(N)C(=O)NCC1CC1 + hydrogen atom ([H])	100.7
C-H	NC(N)C(=O)NC[C]1CC1 + hydrogen atom ([H])	106.7
C-H	NC(N)C(=O)NCC1[CH]C1 + hydrogen atom ([H])	108.9
N-H	NC(N)C(=O)[N]CC1CC1 + hydrogen atom ([H])	110.9

N#CC1CC(Br)CO1

bond	radicals formed	enthalpy of homolysis (kcal/mol)
C-Br	N#CC1C[CH]CO1 + bromine atom ([Br])	67.6
C-H	N#C[C]1CC(Br)CO1 + hydrogen atom ([H])	85.4
C-H	N#CC1CC(Br)[CH]O1 + hydrogen atom ([H])	90.0
C-H	N#CC1C[C](Br)CO1 + hydrogen atom ([H])	97.5
C-H	N#CC1[CH]C(Br)CO1 + hydrogen atom ([H])	98.6
C-C	[C]#N + BrC1C[CH]OC1	111.9

NCCC(F)C(=O)NCN

bond	radicals formed	enthalpy of homolysis (kcal/mol)
C-N	[CH2]NC(=O)C(F)CCN + amino radical ([NH2])	83.0
C-C	[CH2]N + [CH2]C(F)C(=O)NCN	84.1
C-N	amino radical ([NH2]) + [CH2]CC(F)C(=O)NCN	86.5
C-C	[CH2]CN + NCNC(=O)[CH]F	88.6
C-C	NCC[CH]F + NCN[C]=O	89.6
C-H	N[CH]CC(F)C(=O)NCN + hydrogen atom ([H])	91.9
C-H	NCC[C](F)C(=O)NCN + hydrogen atom ([H])	93.1
C-H	N[CH]NC(=O)C(F)CCN + hydrogen atom ([H])	93.6
C-N	[NH]C(=O)C(F)CCN + [CH2]N	97.1
C-N	NCCC(F)[C]=O + [NH]CN	100.5
N-H	[NH]CCC(F)C(=O)NCN + hydrogen atom ([H])	101.8
C-H	NC[CH]C(F)C(=O)NCN + hydrogen atom ([H])	102.1
N-H	[NH]CNC(=O)C(F)CCN + hydrogen atom ([H])	104.3
C-F	NCC[CH]C(=O)NCN + fluorine atom ([F])	108.9
N-H	NCCC(F)C(=O)[N]CN + hydrogen atom ([H])	110.0

Sc1cccc(C=CCc2ccccc2)c1

bond	radicals formed	enthalpy of homolysis (kcal/mol)
C-H	Sc1cccc(C=C[CH]c2ccccc2)c1 + hydrogen atom ([H])	78.1
S-H	[S]c1cccc(C=CCc2ccccc2)c1 + hydrogen atom ([H])	80.3
C-C	[CH2]C=Cc1cccc(S)c1 + phenyl radical ([c]1ccccc1)	83.9
C-S	sulfanyl radical ([SH]) + [c]1cccc(C=CCc2ccccc2)c1	87.6
C-C	[CH]=Cc1cccc(S)c1 + benzyl radical ([CH2]c1ccccc1)	89.1
C-H	Sc1cccc([C]=CCc2ccccc2)c1 + hydrogen atom ([H])	104.2
C-H	Sc1cccc(C=[C]Cc2ccccc2)c1 + hydrogen atom ([H])	107.7
C-H	Sc1[c]c(C=CCc2ccccc2)ccc1 + hydrogen atom ([H])	112.3
C-H	Sc1c[c]cc(C=CCc2ccccc2)c1 + hydrogen atom ([H])	112.4
C-H	Sc1cccc(C=CCc2c[c]ccc2)c1 + hydrogen atom ([H])	112.5
C-H	Sc1cc[c]c(C=CCc2ccccc2)c1 + hydrogen atom ([H])	112.5
C-H	Sc1cccc(C=CCc2[c]cccc2)c1 + hydrogen atom ([H])	112.7
C-H	Sc1cccc(C=CCc2cc[c]cc2)c1 + hydrogen atom ([H])	112.9
C-H	Sc1[c]ccc(C=CCc2ccccc2)c1 + hydrogen atom ([H])	113.1
C-C	Sc1c[c]ccc1 + [CH]=CCc1ccccc1	117.1

C=CC1CN(F)CCO1

bond	radicals formed	enthalpy of homolysis (kcal/mol)
F-N	C=CC1C[N]CCO1 + fluorine atom ([F])	71.1
C-H	C=C[C]1CN(F)CCO1 + hydrogen atom ([H])	83.6
C-C	vinyl radical ([CH]=C) + FN1C[CH]OCC1	99.0
C-H	C=CC1CN(F)C[CH]O1 + hydrogen atom ([H])	99.2
C-H	C=[C]C1CN(F)CCO1 + hydrogen atom ([H])	110.0
C-H	[CH]=CC1CN(F)CCO1 + hydrogen atom ([H])	111.7

FCC=NCC1CC1

bond	radicals formed	enthalpy of homolysis (kcal/mol)
C-N	[N]=CCF + [CH2]C1CC1	73.9
C-H	FCC=N[CH]C1CC1 + hydrogen atom ([H])	82.9
C-C	[CH2]N=CCF + [CH]1CC1	87.0
C-H	F[CH]C=NCC1CC1 + hydrogen atom ([H])	87.5
C-C	[CH2]F + [CH]=NCC1CC1	89.8
C-H	FC[C]=NCC1CC1 + hydrogen atom ([H])	97.7
C-F	fluorine atom ([F]) + [CH2]C=NCC1CC1	99.5
C-H	FCC=NC[C]1CC1 + hydrogen atom ([H])	107.5
C-H	FCC=NCC1[CH]C1 + hydrogen atom ([H])	108.9